Deprotonation enthalpies (computed, isolated molecules, 298.15 K, ±2 kJ/mol)

**O=C(NC(F)S)c1ccccc1**

ion formed: atom; deprotonation enthalpy (kJ/mol)
O=C(NC(F)[S-])c1ccccc1: S; 1391
O=C([N-]C(F)S)c1ccccc1: N; 1408

**O=C(NC(F)[N+](=O)[O-])c1ccccc1**

O=C([N-]C(F)[N+](=O)[O-])c1ccccc1: N; 1375
O=C(N[C-](F)[N+](=O)[O-])c1ccccc1: C; 1461